Enthalpies of homolysis of CC(=O)OC1CCC(C(C)=O)CC1, computed (gas phase, 298.15 K, ±0.6 kcal/mol):

{"bond": "C-O", "radicals_formed": "C[C]=O + CC(=O)C1CCC([O])CC1", "enthalpy_of_homolysis_kcal_per_mol": 100.6}
{"bond": "C-H", "radicals_formed": "CC(=O)OC1[CH]CC(C(C)=O)CC1 + [H]", "enthalpy_of_homolysis_kcal_per_mol": 100.4}
{"bond": "C-H", "radicals_formed": "CC(=O)O[C]1CCC(C(C)=O)CC1 + [H]", "enthalpy_of_homolysis_kcal_per_mol": 99.7}
{"bond": "C-H", "radicals_formed": "CC(=O)OC1C[CH]C(C(C)=O)CC1 + [H]", "enthalpy_of_homolysis_kcal_per_mol": 99.5}
{"bond": "C-H", "radicals_formed": "[CH2]C(=O)OC1CCC(C(C)=O)CC1 + [H]", "enthalpy_of_homolysis_kcal_per_mol": 98.5}
{"bond": "C-H", "radicals_formed": "[CH2]C(=O)C1CCC(OC(C)=O)CC1 + [H]", "enthalpy_of_homolysis_kcal_per_mol": 95.9}
{"bond": "C-C", "radicals_formed": "[CH3] + CC(=O)C1CCC(O[C]=O)CC1", "enthalpy_of_homolysis_kcal_per_mol": 93.8}
{"bond": "C-O", "radicals_formed": "CC([O])=O + CC(=O)C1CC[CH]CC1", "enthalpy_of_homolysis_kcal_per_mol": 90.7}
{"bond": "C-H", "radicals_formed": "CC(=O)OC1CC[C](C(C)=O)CC1 + [H]", "enthalpy_of_homolysis_kcal_per_mol": 89.0}
{"bond": "C-C", "radicals_formed": "CC(=O)OC1CCC([C]=O)CC1 + [CH3]", "enthalpy_of_homolysis_kcal_per_mol": 84.0}
{"bond": "C-C", "radicals_formed": "CC(=O)OC1CC[CH]CC1 + C[C]=O", "enthalpy_of_homolysis_kcal_per_mol": 82.1}